# Tautomers (computed, gas phase, 298.15 K, ±0.5 kcal/mol)

tautomer A: tautomer B, ΔH (A to B) (kcal/mol), ΔG (A to B) (kcal/mol), B at equilibrium (%)
CC(=O)NC(C)CC[N+](=O)[O-]: C=C(O)NC(C)CC=[N+]([O-])O, 36.8, 37.4, <1
CC(=O)NC(C)CC[N+](=O)[O-]: C=C(O)NC(C)CC[N+](=O)[O-], 26.0, 27.3, <1
CC(=O)NC(C)CC[N+](=O)[O-]: CC(O)=NC(C)CC=[N+]([O-])O, 22.2, 23.5, <1
CC(=O)NC(C)CC[N+](=O)[O-]: CC(=O)NC(C)CC=[N+]([O-])O, 9.6, 9.8, <1
CC(=O)NCCC(C)Br: C=C(O)NCCC(C)Br, 26.3, 26.9, <1
CC(=O)NCCC(C)Br: CC(O)=NCCC(C)Br, 14.2, 14.3, <1
CC(=O)NCCC(C)C: C=C(O)NCCC(C)C, 25.2, 25.5, <1
CC(=O)NCCC(C)C: CC(O)=NCCC(C)C, 14.5, 14.9, <1
CC(=O)NCCC(C)C1CC1: C=C(O)NCCC(C)C1CC1, 24.0, 24.7, <1
CC(=O)NCCC(C)C1CC1: CC(O)=NCCC(C)C1CC1, 12.5, 12.7, <1
CC(=O)NCCC(C)C=O: C=C(O)NCCC(C)=CO, 30.5, 31.7, <1
CC(=O)NCCC(C)C=O: CC(O)=NCCC(C)C=O, 12.6, 13.7, <1
CC(=O)NCCC(C)C=O: CC(=O)NCCC(C)=CO, 4.8, 5.2, <1
CC(=O)NCCC(C)C=O: CC(=CO)CCN=C(C)O, 17.4, 17.7, <1
CC(=O)NCCC(C)Cl: C=C(O)NCCC(C)Cl, 25.1, 25.9, <1
CC(=O)NCCC(C)Cl: CC(O)=NCCC(C)Cl, 13.3, 14.5, <1
CC(=O)NCCC(C)F: CC(O)=NCCC(C)F, 13.9, 14.0, <1
CC(=O)NCCC(C)F: C=C(O)NCCC(C)F, 25.1, 26.1, <1
CC(=O)NCCC(C)N: C=C(O)NCCC(C)N, 24.4, 25.9, <1
CC(=O)NCCC(C)N: CC(O)=NCCC(C)N, 15.2, 14.9, <1
CC(=O)NCCC(C)N(C)C: CC(O)=NCCC(C)N(C)C, 11.7, 13.4, <1
CC(=O)NCCC(C)N(C)C: C=C(O)NCCC(C)N(C)C, 23.8, 26.0, <1
CC(=O)NCCC(C)O: C=C(O)NCCC(C)O, 28.8, 29.6, <1
CC(=O)NCCC(C)O: CC(O)=NCCC(C)O, 15.7, 15.6, <1
CC(=O)NCCC(C)OC(C)=O: C=C(O)OC(C)CCNC(C)=O, 28.6, 28.7, <1
CC(=O)NCCC(C)OC(C)=O: C=C(O)OC(C)CCN=C(C)O, 39.8, 41.0, <1
CC(=O)NCCC(C)OC(C)=O: CC(=O)OC(C)CCN=C(C)O, 16.9, 16.7, <1
CC(=O)NCCC(C)OC(C)=O: C=C(O)NCCC(C)OC(C)=O, 28.4, 28.5, <1
CC(=O)NCCC(C)[N+](=O)[O-]: C=C(O)NCCC(C)=[N+]([O-])O, 36.0, 37.4, <1
CC(=O)NCCC(C)[N+](=O)[O-]: CC(O)=NCCC(C)=[N+]([O-])O, 23.7, 24.1, <1
CC(=O)NCCC(C)[N+](=O)[O-]: CC(O)=NCCC(C)[N+](=O)[O-], 12.7, 13.2, <1
CC(=O)NCCC(C)[N+](=O)[O-]: C=C(O)NCCC(C)[N+](=O)[O-], 27.0, 27.5, <1